Heats of reaction (calculated, gas phase, 298.15 K, from a machine-learned potential, ±0.03 eV)

reaction                                                    type                                              heat of reaction (eV)  ΔG (eV)  log10 K
CCCOC(=O)NCC(C)=O + CN -> CCCOC(=O)NCC(C)=NC + O            imine formation with methylamine                  -0.065                 0.000    0.0
CCCOC(=O)NCC(C)=O + O -> CC(=O)CN + CCCOC(=O)O              hydrolysis of the C(=O)-N bond                    0.370                  0.299    -5.1
CCCOC(=O)NCC(C)=O + [H][H] -> CCCOC(=O)NCC(C)O              hydrogenation of the C=O bond                     -0.644                 -0.206   3.5
CCCOC(=O)NCC(C)=O + NO -> CCCOC(=O)NCC(C)=NO + O            oxime formation                                   -0.421                 -0.290   4.9
CCCOC(=O)NCC(C)=O + O -> CCCOC(=O)NCC(C)(O)O                hydration of the carbonyl group                   -0.287                 0.268    -4.5
CCCOC(=O)NCC(C)=O + CO -> CCCOC(=O)NCC(C)(O)OC              addition of methanol to the carbonyl group        -0.462                 0.183    -3.1
CCCOC(=O)NCC(C)=O + ClCl -> CC(=O)CNC(=O)OCCCCl + Cl        chlorination of a saturated carbon                -1.224                 -1.196   20.2
CCCOC(=O)NCC(C)=O + C -> CC(C)=O + CCCOC(=O)NC              exchange of groups with methane                   0.210                  0.091    -1.5
CCCOC(=O)NCC(F)(F)F + ClCl -> O=C(NCC(F)(F)F)OCCCCl + Cl    chlorination of a saturated carbon                -1.250                 -1.201   20.3
CCCOC(=O)NCC(F)(F)F + C -> CCCOC(=O)NCC + FC(F)F            exchange of groups with methane                   0.316                  0.223    -3.8
CCCOC(=O)NCC(F)(F)F + C -> CCC + COC(=O)NCC(F)(F)F          exchange of groups with methane                   0.245                  0.156    -2.6
CCCOC(=O)NCC(F)(F)F + O -> CCCO + O=C(O)NCC(F)(F)F          hydrolysis of the C(=O)-O bond                    0.199                  0.118    -2.0
CCCOC(=O)NCC(F)(F)F + O -> CCCOC(=O)O + NCC(F)(F)F          hydrolysis of the C(=O)-N bond                    0.253                  0.188    -3.2
CCCOC(=O)NCC(F)(F)F + ClCl -> CC(Cl)COC(=O)NCC(F)(F)F + Cl  chlorination of a saturated carbon                -1.328                 -1.276   21.6
CCCOC(=O)NCC(N)=O + ClCl -> CC(Cl)COC(=O)NCC(N)=O + Cl      chlorination of a saturated carbon                -1.319                 -1.322   22.3
CCCOC(=O)NCC(N)=O + O -> CCCOC(=O)O + NCC(N)=O              hydrolysis of the C(=O)-N bond                    0.333                  0.257    -4.3
CCCOC(=O)NCC(N)=O + O -> CCCO + NC(=O)CNC(=O)O              hydrolysis of the C(=O)-O bond                    0.192                  0.127    -2.2
CCCOC(=O)NCC(N)=O + O -> CCCOC(=O)NCC(=O)O + N              hydrolysis of the C(=O)-N bond                    0.111                  0.124    -2.1
CCCOC(=O)NCC(N)=O + C -> CC + CCOC(=O)NCC(N)=O              exchange of groups with methane                   0.111                  0.075    -1.3
CCCOC(=O)NCC(N)=O + ClCl -> CCCOC(=O)NC(Cl)C(N)=O + Cl      chlorination of a saturated carbon                -1.248                 -1.229   20.8
CCCOC(=O)NCC1CC1 + O -> CCCOC(=O)O + NCC1CC1                hydrolysis of the C(=O)-N bond                    0.378                  0.314    -5.3
CCCOC(=O)NCC1CC1 + [H][H] -> CCCCNC(=O)OCCC                 opening of the three-membered ring with hydrogen  -1.559                 -1.224   20.7
CCCOC(=O)NCC1CC1 + ClCl -> CCCOC(=O)NCC1CC1Cl + Cl          chlorination of a saturated carbon                -1.248                 -1.200   20.3
CCCOC(=O)NCC1CC1 + [H][H] -> CCCOC(=O)NCC(C)C               opening of the three-membered ring with hydrogen  -1.649                 -1.304   22.0
CCCOC(=O)NCC1CC1 + O -> CCCO + O=C(O)NCC1CC1                hydrolysis of the C(=O)-O bond                    0.179                  0.102    -1.7
CCCOC(=O)NCC1CC1 + ClCl -> CCCOC(=O)NCC1(Cl)CC1 + Cl        chlorination of a saturated carbon                -1.353                 -1.301   22.0
CCCOC(=O)NCC1CC1 + C -> CC1CC1 + CCCOC(=O)NC                exchange of groups with methane                   0.223                  0.092    -1.5